Computed reaction energies (gas phase, 298.15 K, ±0.6 kcal/mol)

reaction	reaction enthalpy (kcal/mol)	Gibbs energy of reaction (kcal/mol)
CC(C)C(Cl)CO + methane, C -> isobutane, CC(C)C + OCCCl	5.2	3.6
CS(=O)(=O)C(Cl)CO + chlorine, ClCl -> CS(=O)(=O)C(Cl)C(O)Cl + hydrogen chloride, Cl	-28.3	-27.2